Vibrations, calculated (gas phase, harmonic)

CC[C@]1(COc2cn[nH]n2)CCC[C@@]2(C)CNC[C@@H]21, C14H24N4O

Frequencies (harmonic, cm-1): 25, 38, 65, 102, 110, 132, 137, 173, 182, 216, 224, 241, 257, 284, 290, 310, 332, 347, 358, 395, 421, 423, 446, 453, 520, 530, 581, 594, 650, 698, 712, 723, 763, 771, 793, 825, 833, 844, 882, 894, 929, 935, 950, 965, 979, 985, 993, 1017, 1027, 1047, 1052, 1068, 1079, 1084, 1096, 1110, 1125, 1151, 1162, 1171, 1197, 1202, 1220, 1227, 1240, 1244, 1256, 1262, 1286, 1306, 1330, 1337, 1354, 1365, 1371, 1374, 1379, 1381, 1387, 1394, 1406, 1414, 1421, 1436, 1440, 1450, 1485, 1491, 1494, 1503, 1504, 1509, 1511, 1514, 1520, 1522, 1523, 1539, 1598, 3002, 3011, 3016, 3019, 3022, 3030, 3036, 3037, 3045, 3048, 3060, 3068, 3081, 3084, 3084, 3093, 3096, 3099, 3115, 3137, 3142, 3291, 3570, 3699
Zero-point energy: 10.401 eV
Entropy at 298.15 K (vibrations below 60 cm^-1 counted as 60): 558.8 J/(mol K)
Rotational constants (GHz): 0.657, 0.225, 0.215

C=C[C@]1(N(C)C)C[C@H]2C[C@H]([Si](C)(C)C)CC[C@H]2S1, C15H29NSSi

Frequencies (harmonic, cm-1): 24, 42, 56, 71, 88, 105, 125, 142, 151, 159, 165, 183, 188, 195, 205, 212, 219, 242, 253, 269, 274, 296, 324, 330, 370, 394, 416, 425, 441, 461, 497, 524, 546, 565, 607, 637, 675, 695, 698, 712, 718, 756, 762, 796, 815, 839, 859, 861, 864, 882, 891, 902, 941, 953, 960, 1011, 1015, 1028, 1055, 1060, 1070, 1090, 1097, 1104, 1116, 1126, 1132, 1176, 1185, 1197, 1216, 1246, 1253, 1283, 1284, 1286, 1287, 1294, 1299, 1307, 1312, 1317, 1340, 1357, 1369, 1374, 1394, 1402, 1434, 1439, 1459, 1460, 1461, 1469, 1470, 1472, 1478, 1482, 1484, 1494, 1495, 1502, 1506, 1516, 1525, 1686, 2967, 2976, 2984, 3004, 3008, 3025, 3025, 3026, 3034, 3039, 3051, 3056, 3060, 3062, 3083, 3089, 3096, 3106, 3106, 3108, 3109, 3110, 3111, 3123, 3134, 3140, 3142, 3153, 3244
Zero-point energy: 11.274 eV
Entropy at 298.15 K (vibrations below 60 cm^-1 counted as 60): 638.1 J/(mol K)
Rotational constants (GHz): 0.720, 0.172, 0.169